Calculated enthalpies of homolysis of O=[N+]([O-])CC(O)CO (gas phase, 298.15 K, ±0.02 eV):

bond,radicals formed,enthalpy of homolysis (eV)
O-H,[O]C(CO)C[N+](=O)[O-] + [H] (hydrogen atom),4.782
O-H,[O]CC(O)C[N+](=O)[O-] + [H] (hydrogen atom),4.612
C-H,O=[N+]([O-])[CH]C(O)CO + [H] (hydrogen atom),4.290
C-O,O=[N+]([O-])C[CH]CO + [OH] (hydroxyl radical),4.198
C-O,[CH2]C(O)C[N+](=O)[O-] + [OH] (hydroxyl radical),4.159
C-H,O=[N+]([O-])CC(O)[CH]O + [H] (hydrogen atom),4.112
C-H,O=[N+]([O-])C[C](O)CO + [H] (hydrogen atom),4.066
C-C,[CH2][N+](=O)[O-] + O[CH]CO,3.783
C-C,O=[N+]([O-])C[CH]O + [CH2]O,3.629
C-N,O=[N+][O-] + [CH2]C(O)CO,2.693